Calculated enthalpies of isomers (gas phase, 298.15 K, machine-learned potential, ±0.4 kcal/mol)

C2ClN3O2S

| isomer | relative enthalpy (kcal/mol) |
| --- | --- |
| O=[N+]([O-])c1nsnc1Cl | 0.0 |
| O=[N+]([O-])c1nnc(Cl)s1 | 14.8 |
| O=[N+]([O-])c1snnc1Cl | 20.4 |
| O=[N+]([O-])c1nnsc1Cl | 20.9 |

C7H15N3

| isomer | relative enthalpy (kcal/mol) |
| --- | --- |
| C1C[C@@H]2CNCN[C@H]2CN1 | 0.0 |
| C1CC[C@@H]2NCN[C@@H]2NC1 | 2.2 |
| C=CN1CCN(CN)CC1 | 17.2 |
| C1CC[C@@H]2NNC[C@@H]2NC1 | 21.1 |
| CN[C@@H]1CCN[C@@H]2N[C@@H]2C1 | 27.6 |
| C=C[C@@H]1[C@@H](NN)[C@]1(C)CN | 47.9 |

C5H9BrO

| isomer | relative enthalpy (kcal/mol) |
| --- | --- |
| CC(=O)C[C@@H](C)Br | 0.0 |
| CC[C@@H](Br)CC=O | 7.4 |
| C=C(C)C[C@@H](O)Br | 14.6 |
| C=C(C)[C@@H](Br)CO | 16.9 |
| C/C(=C\Br)CCO | 19.1 |
| C=CC[C@@H](Br)CO | 19.7 |
| CC[C@@H](O)/C=C\Br | 20.2 |
| C=C[C@@H](Br)CCO | 20.4 |
| OCCC/C=C\Br | 21.7 |
| O[C@@H](CBr)C1CC1 | 24.4 |
| C=CC[C@@H](Br)OC | 26.7 |
| COC/C(C)=C/Br | 29.8 |